Enthalpies of isomers of C8H9ClO (calculated, isolated molecules, 298.15 K, from a machine-learned potential, ±0.8 kJ/mol)

isomer: relative enthalpy (kJ/mol)
CC#C[C@H](C=O)/C=C/CCl: 0.0
CC#C[C@H](C=O)/C=C\CCl: 10.5